# Conformers of C1CO[C@@]23CCS[C@H]2CC[C@@H]3SC1 (calculated, gas phase, atoms numbered as in the SMILES, hydrogens last, ±0.4 kJ/mol)

conformer: shape | relative energy (kJ/mol)
- 1: differs in other angles | 0.00
- 2: differs in other angles | 9.33